**Geometry (computed, isolated molecules, Å, at the energy minimum)**

C[Si](C)(CNO)[C@@H]1C[C@@H](O)[C@@H](NO)c2sccc21, C11H20N2O3SSi

Rotational constants (GHz): 0.523, 0.227, 0.182

38
C[Si](C)(CNO)[C@@H]1C[C@@H](O)[C@@H](NO)c2sccc21
C -2.423 -0.914 0.633
O 0.626 -2.307 -2.043
H -0.363 3.310 1.555
H 0.442 -1.392 0.801
H -0.339 -0.492 3.507
C -1.638 -0.538 -1.514
N -1.191 -0.988 -3.835
H 4.567 -0.435 2.321
Si 0.292 0.925 1.549
H 2.276 2.036 2.569
H 0.015 -2.504 -1.326
C 2.130 1.179 1.898
H -0.841 -0.325 -5.572
S -3.325 -0.762 -1.758
C -0.409 2.496 0.830
H -0.556 0.719 -2.881
H -2.376 -1.054 1.702
H 1.169 0.863 -1.096
C 0.131 -0.475 0.287
C -0.668 -0.340 -2.638
C -3.583 -0.998 -0.082
C 0.688 -0.895 -2.177
H -1.644 0.613 3.077
N 2.711 -0.045 2.433
O 4.079 0.234 2.806
C 1.105 -0.210 -0.883
O -0.267 -0.698 -4.900
H -0.237 1.215 3.941
H -1.074 -1.990 -3.694
C -1.287 -0.640 -0.191
H -4.573 -1.199 0.290
H 1.423 -0.712 -2.958
H 2.277 -0.235 3.330
H 0.133 2.814 -0.061
H -1.454 2.351 0.552
H 2.641 1.415 0.963
H 2.103 -0.540 -0.599
C -0.562 0.520 3.164

C[Si](C)(CNO)[C@@H]1C[C@H](O)[C@H](NO)c2sccc21, C11H20N2O3SSi

Rotational constants (GHz): 0.435, 0.315, 0.263

38
C[Si](C)(CNO)[C@@H]1C[C@H](O)[C@H](NO)c2sccc21
H -0.600 -0.981 3.167
C -0.472 1.627 0.028
H -3.137 -2.090 -0.599
H 1.168 -2.083 2.281
H 2.390 -1.110 -1.904
N -2.847 -0.217 -0.404
C 0.773 0.840 -0.443
C 0.654 -1.387 1.610
H -3.581 0.445 -0.171
H -2.153 -1.121 1.118
C 3.412 -0.461 0.618
H 3.943 0.296 0.038
O -3.566 -1.319 -0.982
H 1.167 -2.778 -3.505
C 0.712 -1.997 -2.920
C -0.881 -0.446 -1.862
H 0.784 1.689 2.731
H -0.163 2.628 0.340
H -2.367 3.291 -0.172
O -1.708 -1.711 1.755
H 3.418 -1.390 0.048
C 0.407 -0.222 -1.445
H -0.925 1.142 0.893
C -2.060 0.391 -1.490
H 2.306 2.275 2.052
S -0.978 -1.744 -2.984
Si 1.679 0.092 1.057
N -0.614 -0.872 2.161
H 1.472 1.534 -0.928
H -1.119 2.238 -1.936
O -2.673 2.482 -0.585
H -2.714 0.527 -2.357
C 1.778 1.386 2.401
H 0.405 -1.952 0.709
H 2.320 1.001 3.267
H 3.983 -0.635 1.532
C 1.324 -1.122 -2.070
C -1.539 1.755 -1.047